Conformers (calculated, gas phase, atoms numbered as in the SMILES, hydrogens last, ±0.4 kJ/mol)

CC[C@@H]1C[C@@H]2OCC[C@@H]2[C@@H]2CS[C@]2(NB(O)O)C1:

conformer	shape	ΔE (kJ/mol)
1	C1-C2-C3-C4 -59°; S12-C13-N14-B15 161°; C13-N14-B15-O16 -1°; N14-B15-O16-H37 179°; N14-B15-O17-H38 -3°	0.00
2	C1-C2-C3-C4 -168°; S12-C13-N14-B15 -54°; C13-N14-B15-O16 21°; N14-B15-O16-H37 15°; N14-B15-O17-H38 -173°	3.11
3	C1-C2-C3-C4 -66°; S12-C13-N14-B15 -61°; C13-N14-B15-O16 -12°; N14-B15-O16-H37 175°; N14-B15-O17-H38 176°	18.20
4	C1-C2-C3-C4 -167°; S12-C13-N14-B15 -60°; C13-N14-B15-O16 -164°; N14-B15-O16-H37 10°; N14-B15-O17-H38 20°	18.75
5	C1-C2-C3-C4 -70°; S12-C13-N14-B15 -74°; C13-N14-B15-O16 168°; N14-B15-O16-H37 179°; N14-B15-O17-H38 180°	26.11

CC[C@@H]1C[C@@H]2OCC[C@H]2[C@H]2CS[C@@]2(NB(O)O)C1:

conformer	shape	ΔE (kJ/mol)
1	C1-C2-C3-C4 -164°; S12-C13-N14-B15 -163°; C13-N14-B15-O16 0°; N14-B15-O16-H37 -179°; N14-B15-O17-H38 3°	0.00
2	C1-C2-C3-C4 -165°; S12-C13-N14-B15 -163°; C13-N14-B15-O16 -1°; N14-B15-O16-H37 -178°; N14-B15-O17-H38 -178°	8.61
3	C1-C2-C3-C4 -164°; S12-C13-N14-B15 58°; C13-N14-B15-O16 11°; N14-B15-O16-H37 -176°; N14-B15-O17-H38 -177°	11.46
4	C1-C2-C3-C4 -61°; S12-C13-N14-B15 58°; C13-N14-B15-O16 -170°; N14-B15-O16-H37 -177°; N14-B15-O17-H38 -176°	11.84

O=C(c1nncc2ncnnc12)n1cccn1:

conformer	shape	ΔE (kJ/mol)
1	O1-C2-C3-N4 -72°; O1-C2-N13-C14 -2°	0.00
2	O1-C2-C3-N4 118°; O1-C2-N13-C14 178°	22.47

CC(=O)NCC#CB(O)O:

conformer	shape	ΔE (kJ/mol)
1	C1-C2-N4-C5 -179°; C2-N4-C5-C6 171°; C7-B8-O9-H17 0°; C7-B8-O10-H18 -180°	0.00
2	C1-C2-N4-C5 -176°; C2-N4-C5-C6 124°; C7-B8-O9-H17 1°; C7-B8-O10-H18 0°	5.70
3	C1-C2-N4-C5 -177°; C2-N4-C5-C6 178°; C7-B8-O9-H17 1°; C7-B8-O10-H18 0°	6.63
4	C1-C2-N4-C5 178°; C2-N4-C5-C6 -170°; C7-B8-O9-H17 180°; C7-B8-O10-H18 -180°	16.54
5	C1-C2-N4-C5 0°; C2-N4-C5-C6 -180°; C7-B8-O9-H17 0°; C7-B8-O10-H18 0°	20.09